Calculated acidities of CC(=O)CNC(=O)C(N)Cc1ccccc1 (gas phase, 298.15 K, ±0.6 kcal/mol):

ion formed: atom | deprotonation enthalpy (kcal/mol)
- CC(=O)C[N-]C(=O)C(N)Cc1ccccc1: N | 345.9
- CC(=O)[CH-]NC(=O)C(N)Cc1ccccc1: C | 350.6
- [CH2-]C(=O)CNC(=O)C(N)Cc1ccccc1: C | 354.3
- CC(=O)CNC(=O)[C-](N)Cc1ccccc1: C | 368.0
- CC(=O)CNC(=O)C([NH-])Cc1ccccc1: N | 368.4